**Deprotonation enthalpies, calculated (gas phase, 298.15 K, ±0.4 kcal/mol)**

[O-][N+]#CC(F)F:

ion formed,atom,deprotonation enthalpy (kcal/mol)
[O-][N+]#C[C-](F)F,C,364.0

[O-][N+]#CC1CCC1:

ion formed,atom,deprotonation enthalpy (kcal/mol)
[O-][N+]#C[C-]1CCC1,C,369.4

[O-][N+]#CCCO:

ion formed,atom,deprotonation enthalpy (kcal/mol)
[O-]CCC#[N+][O-],O,360.0
[O-][N+]#C[CH-]CO,C,360.0

[O-][N+]#CS:

ion formed,atom,deprotonation enthalpy (kcal/mol)
[O-][N+]#C[S-],S,313.7